**Heats of reaction (calculated, gas phase, 298.15 K, machine-learned potential, ±0.7 kcal/mol)**

{"reaction": "CCNC(=O)CC#N + chlorine (ClCl) ⇌ CC(Cl)NC(=O)CC#N + hydrogen chloride (Cl)", "type": "chlorination of a saturated carbon", "heat_of_reaction_kcal_per_mol": -30.7, "gibbs_energy_of_reaction_kcal_per_mol": -29.9}
{"reaction": "CCNC(=O)CC#N + water (O) ⇌ CCNC(=O)CC(N)=O", "type": "addition of water to the C≡N bond", "heat_of_reaction_kcal_per_mol": -20.1, "gibbs_energy_of_reaction_kcal_per_mol": -8.4}
{"reaction": "CCNC(=O)CC#N + methane (C) ⇌ ethane (CC) + CNC(=O)CC#N", "type": "exchange of groups with methane", "heat_of_reaction_kcal_per_mol": 4.8, "gibbs_energy_of_reaction_kcal_per_mol": 3.4}
{"reaction": "CCNC(=O)CC#N + methane (C) ⇌ hydrogen cyanide (C#N) + CCNC(=O)CC", "type": "exchange of groups with methane", "heat_of_reaction_kcal_per_mol": 9.1, "gibbs_energy_of_reaction_kcal_per_mol": 8.4}
{"reaction": "CCNC(=O)CC#N + water (O) ⇌ ethylamine (CCN) + N#CCC(=O)O", "type": "hydrolysis of the C(=O)-N bond", "heat_of_reaction_kcal_per_mol": 10.8, "gibbs_energy_of_reaction_kcal_per_mol": 9.5}
{"reaction": "CCNC(=O)CC#N + chlorine (ClCl) ⇌ CCNC(=O)C(Cl)C#N + hydrogen chloride (Cl)", "type": "chlorination of a saturated carbon", "heat_of_reaction_kcal_per_mol": -19.9, "gibbs_energy_of_reaction_kcal_per_mol": -19.3}
{"reaction": "COc1ccc(CC(=O)OO[N+](=O)[O-])cc1 + chlorine (ClCl) ⇌ COc1ccc(CC(=O)OO[N+](=O)[O-])c(Cl)c1 + hydrogen chloride (Cl)", "type": "chlorination of the aromatic ring", "heat_of_reaction_kcal_per_mol": -29.7, "gibbs_energy_of_reaction_kcal_per_mol": -28.9}
{"reaction": "COc1ccc(CC(=O)OO[N+](=O)[O-])cc1 + methane (C) ⇌ peroxyacetyl nitrate (CC(=O)OO[N+](=O)[O-]) + COc1ccc(C)cc1", "type": "exchange of groups with methane", "heat_of_reaction_kcal_per_mol": 1.9, "gibbs_energy_of_reaction_kcal_per_mol": -2.2}
{"reaction": "COc1ccc(CC(=O)OO[N+](=O)[O-])cc1 + methane (C) ⇌ CCc1ccc(OC)cc1 + O=COO[N+](=O)[O-]", "type": "exchange of groups with methane", "heat_of_reaction_kcal_per_mol": 10.7, "gibbs_energy_of_reaction_kcal_per_mol": 7.8}
{"reaction": "COc1ccc(CC(=O)OO[N+](=O)[O-])cc1 + chlorine (ClCl) ⇌ O=C(Cc1ccc(OCCl)cc1)OO[N+](=O)[O-] + hydrogen chloride (Cl)", "type": "chlorination of a saturated carbon", "heat_of_reaction_kcal_per_mol": -29.7, "gibbs_energy_of_reaction_kcal_per_mol": -28.9}
{"reaction": "COc1ccc(CC(=O)OO[N+](=O)[O-])cc1 + nitric acid (O[N+](=O)[O-]) ⇌ COc1ccc(CC(=O)OO[N+](=O)[O-])c([N+](=O)[O-])c1 + water (O)", "type": "nitration of the aromatic ring with nitric acid", "heat_of_reaction_kcal_per_mol": -28.8, "gibbs_energy_of_reaction_kcal_per_mol": -26.7}
{"reaction": "COc1ccc(CC(=O)OO[N+](=O)[O-])cc1 + nitric acid (O[N+](=O)[O-]) ⇌ COc1ccc(CC(=O)OO[N+](=O)[O-])cc1[N+](=O)[O-] + water (O)", "type": "nitration of the aromatic ring with nitric acid", "heat_of_reaction_kcal_per_mol": -23.9, "gibbs_energy_of_reaction_kcal_per_mol": -22.4}
{"reaction": "COc1ccc(CC(=O)OO[N+](=O)[O-])cc1 + chlorine (ClCl) ⇌ COc1ccc(C(Cl)C(=O)OO[N+](=O)[O-])cc1 + hydrogen chloride (Cl)", "type": "chlorination of a saturated carbon", "heat_of_reaction_kcal_per_mol": -24.4, "gibbs_energy_of_reaction_kcal_per_mol": -23.7}
{"reaction": "COc1ccc(CC(=O)OO[N+](=O)[O-])cc1 + chlorine (ClCl) ⇌ COc1ccc(CC(=O)OO[N+](=O)[O-])cc1Cl + hydrogen chloride (Cl)", "type": "chlorination of the aromatic ring", "heat_of_reaction_kcal_per_mol": -27.3, "gibbs_energy_of_reaction_kcal_per_mol": -26.5}
{"reaction": "CCc1ccc(C(C)C)nc1 + methane (C) ⇌ ethane (CC) + CCc1ccc(CC)nc1", "type": "exchange of groups with methane", "heat_of_reaction_kcal_per_mol": 4.3, "gibbs_energy_of_reaction_kcal_per_mol": 3.1}
{"reaction": "CCc1ccc(C(C)C)nc1 + nitric acid (O[N+](=O)[O-]) ⇌ CCc1ccc(C(C)C)nc1[N+](=O)[O-] + water (O)", "type": "nitration of the aromatic ring with nitric acid", "heat_of_reaction_kcal_per_mol": -28.7, "gibbs_energy_of_reaction_kcal_per_mol": -27.0}
{"reaction": "CCc1ccc(C(C)C)nc1 + chlorine (ClCl) ⇌ CCc1ccc(C(C)(C)Cl)nc1 + hydrogen chloride (Cl)", "type": "chlorination of a saturated carbon", "heat_of_reaction_kcal_per_mol": -31.2, "gibbs_energy_of_reaction_kcal_per_mol": -30.1}
{"reaction": "CCc1ccc(C(C)C)nc1 + chlorine (ClCl) ⇌ CCc1cnc(C(C)C)c(Cl)c1 + hydrogen chloride (Cl)", "type": "chlorination of the aromatic ring", "heat_of_reaction_kcal_per_mol": -28.6, "gibbs_energy_of_reaction_kcal_per_mol": -27.9}
{"reaction": "CCc1ccc(C(C)C)nc1 + nitric acid (O[N+](=O)[O-]) ⇌ CCc1cnc(C(C)C)c([N+](=O)[O-])c1 + water (O)", "type": "nitration of the aromatic ring with nitric acid", "heat_of_reaction_kcal_per_mol": -26.6, "gibbs_energy_of_reaction_kcal_per_mol": -24.9}
{"reaction": "CCc1ccc(C(C)C)nc1 + chlorine (ClCl) ⇌ CC(C)c1ccc(C(C)Cl)cn1 + hydrogen chloride (Cl)", "type": "chlorination of a saturated carbon", "heat_of_reaction_kcal_per_mol": -30.0, "gibbs_energy_of_reaction_kcal_per_mol": -29.1}
{"reaction": "CCc1ccc(C(C)C)nc1 + chlorine (ClCl) ⇌ CCc1cnc(C(C)C)cc1Cl + hydrogen chloride (Cl)", "type": "chlorination of the aromatic ring", "heat_of_reaction_kcal_per_mol": -30.4, "gibbs_energy_of_reaction_kcal_per_mol": -29.5}
{"reaction": "C#Cc1csc(C)n1 + chlorine (ClCl) ⇌ C#Cc1csc(CCl)n1 + hydrogen chloride (Cl)", "type": "chlorination of a saturated carbon", "heat_of_reaction_kcal_per_mol": -25.1, "gibbs_energy_of_reaction_kcal_per_mol": -24.0}
{"reaction": "C#Cc1csc(C)n1 + hydrogen ([H][H]) ⇌ C=Cc1csc(C)n1", "type": "hydrogenation of the C#C bond to C=C", "heat_of_reaction_kcal_per_mol": -44.1, "gibbs_energy_of_reaction_kcal_per_mol": -35.1}
{"reaction": "C#Cc1csc(C)n1 + chlorine (ClCl) ⇌ C#Cc1nc(C)sc1Cl + hydrogen chloride (Cl)", "type": "chlorination of the aromatic ring", "heat_of_reaction_kcal_per_mol": -24.4, "gibbs_energy_of_reaction_kcal_per_mol": -24.0}
{"reaction": "C#Cc1csc(C)n1 + methane (C) ⇌ acetylene (C#C) + Cc1csc(C)n1", "type": "exchange of groups with methane", "heat_of_reaction_kcal_per_mol": 5.0, "gibbs_energy_of_reaction_kcal_per_mol": 4.8}
{"reaction": "C#Cc1csc(C)n1 + nitric acid (O[N+](=O)[O-]) ⇌ C#Cc1nc(C)sc1[N+](=O)[O-] + water (O)", "type": "nitration of the aromatic ring with nitric acid", "heat_of_reaction_kcal_per_mol": -22.0, "gibbs_energy_of_reaction_kcal_per_mol": -20.7}
{"reaction": "NC(=O)c1cccc2cc(O)[nH]c12 + chlorine (ClCl) ⇌ NC(=O)c1ccc(Cl)c2cc(O)[nH]c12 + hydrogen chloride (Cl)", "type": "chlorination of the aromatic ring", "heat_of_reaction_kcal_per_mol": -30.4, "gibbs_energy_of_reaction_kcal_per_mol": -29.9}
{"reaction": "NC(=O)c1cccc2cc(O)[nH]c12 + water (O) ⇌ ammonia (N) + O=C(O)c1cccc2cc(O)[nH]c12", "type": "hydrolysis of the C(=O)-N bond", "heat_of_reaction_kcal_per_mol": 0.5, "gibbs_energy_of_reaction_kcal_per_mol": 0.8}
{"reaction": "NC(=O)c1cccc2cc(O)[nH]c12 + nitric acid (O[N+](=O)[O-]) ⇌ NC(=O)c1ccc([N+](=O)[O-])c2cc(O)[nH]c12 + water (O)", "type": "nitration of the aromatic ring with nitric acid", "heat_of_reaction_kcal_per_mol": -31.4, "gibbs_energy_of_reaction_kcal_per_mol": -29.9}
{"reaction": "NC(=O)c1cccc2cc(O)[nH]c12 + nitric acid (O[N+](=O)[O-]) ⇌ NC(=O)c1cccc2c([N+](=O)[O-])c(O)[nH]c12 + water (O)", "type": "nitration of the aromatic ring with nitric acid", "heat_of_reaction_kcal_per_mol": -39.3, "gibbs_energy_of_reaction_kcal_per_mol": -37.1}
{"reaction": "NC(=O)c1cccc2cc(O)[nH]c12 + methane (C) ⇌ Cc1cccc2cc(O)[nH]c12 + formamide (NC=O)", "type": "exchange of groups with methane", "heat_of_reaction_kcal_per_mol": 13.1, "gibbs_energy_of_reaction_kcal_per_mol": 9.9}
{"reaction": "NC(=O)c1cccc2cc(O)[nH]c12 + chlorine (ClCl) ⇌ NC(=O)c1cccc2c(Cl)c(O)[nH]c12 + hydrogen chloride (Cl)", "type": "chlorination of the aromatic ring", "heat_of_reaction_kcal_per_mol": -28.2, "gibbs_energy_of_reaction_kcal_per_mol": -27.8}
{"reaction": "CP(CNO)c1cnon1 + chlorine (ClCl) ⇌ CP(CNO)c1nonc1Cl + hydrogen chloride (Cl)", "type": "chlorination of the aromatic ring", "heat_of_reaction_kcal_per_mol": -25.3, "gibbs_energy_of_reaction_kcal_per_mol": -24.5}
{"reaction": "CP(CNO)c1cnon1 + chlorine (ClCl) ⇌ CP(c1cnon1)C(Cl)NO + hydrogen chloride (Cl)", "type": "chlorination of a saturated carbon", "heat_of_reaction_kcal_per_mol": -31.7, "gibbs_energy_of_reaction_kcal_per_mol": -30.7}
{"reaction": "CP(CNO)c1cnon1 + chlorine (ClCl) ⇌ ONCP(CCl)c1cnon1 + hydrogen chloride (Cl)", "type": "chlorination of a saturated carbon", "heat_of_reaction_kcal_per_mol": -25.3, "gibbs_energy_of_reaction_kcal_per_mol": -24.4}
{"reaction": "CP(CNO)c1cnon1 + nitric acid (O[N+](=O)[O-]) ⇌ CP(CNO)c1nonc1[N+](=O)[O-] + water (O)", "type": "nitration of the aromatic ring with nitric acid", "heat_of_reaction_kcal_per_mol": -20.6, "gibbs_energy_of_reaction_kcal_per_mol": -17.8}